Calculated electron affinities of radicals (gas phase, 298.15 K, machine-learned potential, ±3 kJ/mol)

radical,anion,electron affinity (kJ/mol)
[O]B(O)C(O)Cc1ccc(C(F)(F)F)cc1,[O-]B(O)C(O)Cc1ccc(C(F)(F)F)cc1,363.4